Relaxed molecules, calculated positions (pm). Atoms in no particular order

atom x y z
H1 -250.7 270.7 -172.3
O2 198.8 -79.9 190.8
H3 -24.4 -51.7 -29.0
H4 60.6 126.7 252.7
C5 -216.7 228.0 -79.2
H6 -408.5 192.6 22.7
N7 48.0 -98.5 22.6
C8 85.8 -232.4 -12.2
C9 65.0 112.7 144.8
C10 110.6 -31.2 122.9
H11 -0.8 -298.1 -18.0
H12 154.6 -268.9 63.6
H13 146.3 175.7 108.5
F14 187.6 -362.5 -178.0
F15 76.3 -189.6 -243.5
C16 -62.7 152.8 78.6
C17 -79.9 207.7 -45.7
S18 -214.6 125.8 154.5
C19 -300.9 187.9 20.4
H20 2.8 233.1 -110.4
C21 155.6 -236.9 -146.1
F22 267.2 -164.3 -147.4

Bonds of each atom but hydrogen, with their lengths:
O2: C10 121.5
C5: H1 107.9, C17 142.3, C19 136.4
N7: H3 100.5, C8 143.4, C10 136.0
C8: N7 143.4, H11 108.9, H12 108.7, C21 151.1
C9: H4 108.9, C10 152.5, H13 109.1, C16 149.3
C10: O2 121.5, N7 136.0, C9 152.5
F14: C21 133.5
F15: C21 134.2
C16: C9 149.3, C17 137.0, S18 171.9
C17: C5 142.3, C16 137.0, H20 108.0
S18: C16 171.9, C19 171.1
C19: C5 136.4, H6 107.7, S18 171.1
C21: C8 151.1, F14 133.5, F15 134.2, F22 133.1
F22: C21 133.1

Double bond: O2=C10
Aromatic bonds: C5:C17, C5:C19, C16:C17, C16:S18, S18:C19

SMILES: O=C(Cc1cccs1)NCC(F)(F)F

Atoms in the order of the SMILES: O2, C10, C9, C16, C17, C5, C19, S18, N7, C8, C21, F15, F22, F14

---

atom x y z
H1 -138.9 -1.7 -132.8
C2 -0.9 50.1 306.5
H3 155.6 -31.3 -61.7
C4 -5.7 -71.1 -283.7
C5 58.9 18.7 -57.2
Cl6 140.2 -173.2 -302.1
H7 -60.2 -154.6 -93.4
C8 -44.6 -56.4 -138.2
O9 -105.3 79.2 111.3
F10 76.1 144.6 -116.2
C11 -116.2 87.8 246.4
H12 -84.4 -119.8 -340.4
H13 17.8 47.3 412.3
H14 190.8 -18.1 209.0
C15 89.2 16.0 200.6
H16 17.5 25.0 -328.4
C17 21.2 35.5 84.9
H18 -211.0 122.1 283.5

Bonds of each atom but hydrogen, with their lengths:
C2: C11 135.4, H13 107.5, C15 143.2
C4: Cl6 179.0, C8 151.3, H12 108.5, H16 108.5
C5: H3 109.0, C8 151.4, F10 140.1, C17 148.0
Cl6: C4 179.0
C8: H1 109.2, C4 151.3, C5 151.4, H7 109.1
O9: C11 135.8, C17 136.4
F10: C5 140.1
C11: C2 135.4, O9 135.8, H18 107.4
C15: C2 143.2, H14 107.5, C17 135.6
C17: C5 148.0, O9 136.4, C15 135.6

Aromatic bonds: C2:C11, C2:C15, O9:C11, O9:C17, C15:C17

SMILES: F[C@H](CCCl)c1ccco1

Atoms in the order of the SMILES: F10, C5, C8, C4, Cl6, C17, C15, C2, C11, O9

---

atom x y z
C1 104.3 -20.8 -108.2
O2 51.8 -23.1 168.1
O3 5.6 190.7 -68.1
C4 -101.8 -44.5 -236.4
F5 167.5 98.5 303.1
H6 -36.9 -57.0 -322.9
O7 222.4 175.3 -62.2
N8 -25.7 -73.3 -115.7
C9 -100.1 -97.0 -0.9
C10 45.6 55.9 277.5
H11 -142.5 56.7 -236.4
N12 110.5 129.2 -76.2
H13 163.7 -66.8 -30.3
H14 -196.0 -142.8 -20.0
H15 155.1 -28.7 -204.0
F16 -34.1 160.6 259.8
H17 -136.4 -109.1 206.3
H18 -183.5 -115.9 -244.7
C19 -70.1 -77.4 127.5
F20 0.3 -10.6 384.2

Bonds of each atom but hydrogen, with their lengths:
C1: N8 140.4, N12 153.5, H13 108.2, H15 108.7
O2: C10 135.1, C19 139.5
O3: N12 121.9
C4: H6 108.9, N8 145.6, H11 109.1, H18 108.8
F5: C10 131.6
O7: N12 121.8
N8: C1 140.4, C4 145.6, C9 138.8
C9: N8 138.8, H14 108.0, C19 133.3
C10: O2 135.1, F5 131.6, F16 132.8, F20 133.6
N12: C1 153.5, O3 121.9, O7 121.8
F16: C10 132.8
C19: O2 139.5, C9 133.3, H17 107.7
F20: C10 133.6

Double bonds: O3=N12, C9=C19

SMILES: CN(/C=C\OC(F)(F)F)C[N+](=O)[O-]

Atoms in the order of the SMILES: C4, N8, C9, C19, O2, C10, F5, F16, F20, C1, N12, O3, O7

---

atom x y z
H1 -354.5 55.4 -246.5
C2 138.4 -35.1 86.6
H3 -106.8 -215.5 147.9
S4 -292.8 17.2 105.6
H5 147.5 61.5 333.7
H6 -461.0 139.4 -21.6
O7 220.9 58.5 139.6
C8 -179.7 -69.9 9.6
H9 218.0 154.6 -79.9
H10 -143.9 -97.7 -200.7
C11 168.1 129.8 251.7
C12 -67.9 -147.7 71.9
C13 -318.0 30.2 -148.2
H14 150.8 163.6 -239.7
H15 310.0 -88.5 -24.8
N16 185.9 108.8 -163.3
O17 106.5 -82.2 -255.5
H18 245.2 201.0 279.4
N19 24.9 -56.8 137.7
C20 -205.2 -53.2 -123.8
C21 159.1 -24.0 -162.6
H22 -22.4 -208.1 -6.9
C23 -375.4 75.2 -32.7
C24 201.9 -96.2 -35.5
H25 75.9 180.4 224.5
H26 174.7 -200.6 -46.9

Bonds of each atom but hydrogen, with their lengths:
C2: O7 135.6, N19 126.4, C24 150.6
S4: C8 172.0, C23 171.2
O7: C2 135.6, C11 143.0
C8: S4 172.0, C12 149.8, C20 136.8
C11: H5 108.7, O7 143.0, H18 108.5, H25 108.6
C12: H3 109.0, C8 149.8, N19 145.6, H22 109.2
C13: H1 107.8, C20 142.4, C23 136.6
N16: H9 100.4, H14 100.4, C21 135.5
O17: C21 121.6
N19: C2 126.4, C12 145.6
C20: C8 136.8, H10 107.9, C13 142.4
C21: N16 135.5, O17 121.6, C24 152.3
C23: S4 171.2, H6 107.6, C13 136.6
C24: C2 150.6, H15 108.9, C21 152.3, H26 108.5

Double bonds: C2=N19, O17=C21
Aromatic bonds: S4:C8, S4:C23, C8:C20, C13:C20, C13:C23

SMILES: CO/C(CC(N)=O)=N/Cc1cccs1

Atoms in the order of the SMILES: C11, O7, C2, C24, C21, N16, O17, N19, C12, C8, C20, C13, C23, S4